Calculated reaction enthalpies from bond strengths (gas phase, 298.15 K, bond dissociation enthalpies in kJ/mol, machine-learned potential, ±3 kJ/mol)

O=C(C=C(O)Br)CCc1ccccc1 + ClCl -> O=C(C=C(O)Br)CC(Cl)c1ccccc1 + Cl
Broken: C-H in O=C(C=C(O)Br)CCc1ccccc1 371, Cl-Cl in ClCl 242
Formed: C-Cl in O=C(C=C(O)Br)CC(Cl)c1ccccc1 303, H-Cl in Cl 431
ΔH = 613 - 734 = -121 kJ/mol